Computed electron affinities of radicals (gas phase, 298.15 K, from a machine-learned potential, ±2 kJ/mol):

radical	anion	electron affinity (kJ/mol)
CSCC[NH]	CSCC[NH-]	94
NC1C[N]CO1	NC1C[N-]CO1	115
[NH]CC(Cl)CC1CCC1	[NH-]CC(Cl)CC1CCC1	125
Cc1ccc(C=CC=C[NH])cc1	Cc1ccc(C=CC=C[NH-])cc1	159
[O]OCc1ccc(F)cc1	[O-]OCc1ccc(F)cc1	160
[CH2]C(=O)NN1CC(C(=O)O)CC1=O	[CH2-]C(=O)NN1CC(C(=O)O)CC1=O	206
[O]Cc1nccc(Cc2ccccc2)n1	[O-]Cc1nccc(Cc2ccccc2)n1	209
CC(=O)NN1C[C](C(=O)O)CC1=O	CC(=O)NN1C[C-](C(=O)O)CC1=O	221
CC(=O)NN1CC(C(=O)O)[CH]C1=O	CC(=O)NN1CC(C(=O)O)[CH-]C1=O	231
CC#CC([CH]S(C)(=O)=O)CC=O	CC#CC([CH-]S(C)(=O)=O)CC=O	235
[CH2]S(=O)(=O)CC(C#CC)CC=O	[CH2-]S(=O)(=O)CC(C#CC)CC=O	240
CC#CC([CH]C=O)CS(C)(=O)=O	CC#CC([CH-]C=O)CS(C)(=O)=O	252
CC(=O)[N]N1CC(C(=O)O)CC1=O	CC(=O)[N-]N1CC(C(=O)O)CC1=O	325
FC1=Nc2ccccc2[N]1	Fc1nc2ccccc2[n-]1	327
[O]B(O)n1cccc1Br	[O-]B(O)n1cccc1Br	362
CC(=O)NN1CC(C([O])=O)CC1=O	CC(=O)NN1CC(C(=O)[O-])CC1=O	387